Calculated geometry (isolated molecules, Å, at the energy minimum):

21
C7H14
C 2.3113 0.1994 0.1171
H 1.4992 -0.3072 -1.8203
H -2.5510 -1.6258 1.0411
H 3.1632 0.6573 0.6077
H -1.2135 0.3592 1.7155
H -2.5028 -1.0906 -0.6391
H -0.1154 -1.7718 1.0303
H 1.3892 -0.0296 1.9590
C -2.4831 -0.7485 0.3978
H 0.0657 -1.1437 -0.5948
H 2.6016 1.0660 -1.8149
H -0.2317 1.8452 -0.0420
C 1.2984 -0.2016 0.8909
H -3.3697 -0.1363 0.5629
H 3.2366 -0.5596 -1.6587
C 2.4068 0.0883 -1.3723
C -1.2086 0.0398 0.6683
C -1.1469 1.2800 -0.2132
C 0.0215 -0.8511 0.4560
H -1.1744 0.9940 -1.2673
H -1.9964 1.9362 -0.0242

Structure: C/C=C\CC(C)C